# Geometry and vibrations (calculated, isolated molecules, Å, at the energy minimum)

## O=C(O)[C@H]1CC[C@@H]([N+](=O)[O-])C1=O, C6H7NO5

Harmonic vibrations (cm^-1): 18, 45, 55, 130, 152, 180, 267, 305, 374, 416, 461, 509, 579, 599, 616, 674, 695, 757, 768, 817, 881, 919, 953, 965, 1014, 1075, 1091, 1138, 1164, 1199, 1201, 1251, 1293, 1304, 1320, 1348, 1360, 1396, 1404, 1491, 1508, 1618, 1809, 1827, 3067, 3084, 3110, 3111, 3142, 3150, 3768
Zero-point energy: 87.7 kcal/mol
Entropy at 298.15 K (vibrations below 60 cm^-1 counted as 60): 432.3 J/(mol K)
Rotational constants (GHz): 1.631, 0.700, 0.648

19
O=C(O)[C@H]1CC[C@@H]([N+](=O)[O-])C1=O
H 2.0384 0.0630 -1.2231
O 1.8404 -1.5692 0.7228
C 1.1117 0.5640 -0.9593
H -0.2799 -0.1118 -2.5263
C 0.9200 0.6538 0.5521
N -2.3988 -0.5497 -0.4421
H -1.6525 1.2888 -1.0513
C -1.2450 0.3718 -0.6303
O 1.5008 -0.3754 2.5926
H 1.3378 1.5416 1.0227
C -0.6059 0.6809 0.7355
O -2.1536 -1.6334 0.0635
C 1.4747 -0.5622 1.2667
H 1.8122 -1.2008 2.9862
C -0.1141 -0.2142 -1.4576
H 1.1232 1.5675 -1.3848
O -1.2090 0.9140 1.7415
H -0.0027 -1.2685 -1.2085
O -3.4976 -0.1603 -0.8004

## O=C(O)[C@H]1CC[C@H](c2cccs2)C1=O, C10H10O3S

Harmonic vibrations (cm^-1): 23, 31, 70, 90, 123, 204, 215, 259, 287, 343, 406, 432, 473, 502, 566, 580, 611, 635, 686, 700, 711, 755, 764, 771, 818, 845, 874, 899, 918, 922, 954, 993, 1037, 1063, 1100, 1115, 1151, 1167, 1176, 1218, 1231, 1252, 1268, 1291, 1303, 1307, 1351, 1361, 1403, 1432, 1485, 1499, 1511, 1584, 1781, 1839, 3013, 3018, 3045, 3071, 3125, 3142, 3211, 3228, 3257, 3564
Zero-point energy: 115.9 kcal/mol
Entropy at 298.15 K (vibrations below 60 cm^-1 counted as 60): 463.1 J/(mol K)
Rotational constants (GHz): 1.592, 0.334, 0.307

24
O=C(O)[C@H]1CC[C@H](c2cccs2)C1=O
H 2.6268 -1.2645 0.0589
C -0.9135 0.8013 -1.0986
C 1.1506 -0.8321 1.5565
H 1.0127 -0.0825 2.3453
H -1.9233 -0.4732 -2.5080
O 0.2766 -2.7341 2.7674
C 1.3744 -2.1561 2.2694
C -0.1220 -0.7659 0.7237
H 2.1026 0.7639 -1.2597
H 0.3217 -0.8886 -1.3141
C -1.8849 0.4812 -2.0047
C 2.2595 -0.3953 0.6054
H 3.1047 0.0462 1.1243
O 2.4657 -2.6329 2.4051
C 0.1888 -0.0676 -0.5990
C 1.5529 0.5814 -0.3398
S -1.1565 2.3891 -0.4757
C -2.5571 2.6211 -1.4324
O -1.1940 -1.2118 1.0625
H 1.4098 1.5436 0.1577
H -3.6633 1.4706 -2.8809
C -2.8286 1.5269 -2.2002
H -0.5108 -2.2743 2.4222
H -3.0929 3.5535 -1.3854

## O=C(O)[C@H]1CC[C@@H](c2cccs2)C1=O, C10H10O3S

Harmonic vibrations (cm^-1): 24, 28, 75, 114, 149, 214, 229, 234, 297, 362, 424, 438, 477, 515, 574, 596, 612, 622, 668, 710, 716, 737, 757, 763, 845, 866, 871, 894, 925, 936, 948, 994, 1053, 1063, 1084, 1102, 1154, 1172, 1178, 1200, 1225, 1250, 1271, 1286, 1301, 1318, 1349, 1358, 1386, 1426, 1478, 1501, 1510, 1570, 1774, 1842, 3019, 3052, 3077, 3078, 3117, 3142, 3217, 3229, 3256, 3583
Zero-point energy: 116.1 kcal/mol
Entropy at 298.15 K (vibrations below 60 cm^-1 counted as 60): 457.1 J/(mol K)
Rotational constants (GHz): 1.053, 0.437, 0.410

24
O=C(O)[C@H]1CC[C@@H](c2cccs2)C1=O
H 4.0769 -1.6245 -1.3170
O -0.2032 2.2595 2.5117
C 0.6487 -0.9665 -0.8368
C -0.7254 1.0326 -1.5930
H -1.3038 -1.0963 -1.7189
C 1.0598 -1.8236 0.1483
O -1.4277 0.4802 3.0306
H 0.3976 -2.2054 0.9103
C -0.4818 1.8684 -0.3306
O -1.9235 -1.1718 0.9105
C -0.7364 -0.4153 -1.0842
H -1.8639 -0.2371 2.5369
C -1.3460 1.1755 0.7164
H -1.7029 1.2685 -2.0176
H 0.0205 1.2049 -2.3661
H -2.3799 1.5373 0.6606
S 1.9570 -0.5694 -1.8859
H -0.7362 2.9165 -0.4563
C -0.9171 1.3632 2.1632
C -1.4123 -0.2792 0.2699
H 0.5638 1.8130 -0.0289
C 3.0479 -1.5536 -1.0085
H 2.9497 -2.8169 0.7356
C 2.4381 -2.1602 0.0497

## O=C(O)[C@H]1CCCC1=O, C6H8O3

Harmonic vibrations (cm^-1): 65, 96, 190, 230, 289, 408, 424, 514, 558, 609, 614, 730, 750, 784, 857, 910, 928, 939, 992, 1022, 1091, 1162, 1184, 1196, 1228, 1241, 1286, 1307, 1313, 1348, 1360, 1439, 1454, 1503, 1515, 1778, 1839, 3016, 3046, 3056, 3070, 3125, 3131, 3144, 3549
Zero-point energy: 86.2 kcal/mol
Entropy at 298.15 K (vibrations below 60 cm^-1 counted as 60): 370.0 J/(mol K)
Rotational constants (GHz): 2.654, 1.476, 0.998

17
O=C(O)[C@H]1CCCC1=O
H 0.2389 1.6321 -0.3248
C -0.0716 0.7608 0.2654
H 2.0120 0.4651 0.8580
H -0.4740 -2.1344 -0.6306
H -0.2328 -1.4248 -2.2228
C 1.1384 -0.1142 0.5760
H -2.3559 1.3594 0.3743
C -0.0934 -1.2556 -1.1580
C -0.9159 -0.0805 -0.6838
C 1.3317 -0.9247 -0.7123
H 1.8211 -0.3076 -1.4673
O -2.0632 0.1666 -0.9879
O -0.2829 1.4484 2.5386
O -2.0800 1.6780 1.2541
H 0.8970 -0.7723 1.4116
C -0.8122 1.3144 1.4714
H 1.9430 -1.8107 -0.5620

## O=C(O)C[C@H]1CC[C@@H](c2ccc(F)cc2)C1=O, C13H13FO3

Harmonic vibrations (cm^-1): 33, 44, 51, 66, 103, 119, 148, 176, 213, 248, 271, 327, 359, 394, 423, 434, 494, 514, 535, 558, 585, 594, 642, 645, 662, 692, 730, 776, 805, 830, 849, 854, 869, 884, 923, 953, 963, 984, 993, 1035, 1036, 1078, 1101, 1115, 1130, 1160, 1180, 1182, 1217, 1228, 1232, 1264, 1287, 1300, 1312, 1322, 1327, 1334, 1345, 1358, 1380, 1428, 1452, 1459, 1495, 1510, 1555, 1645, 1661, 1801, 1809, 2999, 3044, 3059, 3064, 3080, 3102, 3108, 3134, 3178, 3191, 3215, 3216, 3772
Zero-point energy: 149.6 kcal/mol
Entropy at 298.15 K (vibrations below 60 cm^-1 counted as 60): 513.9 J/(mol K)
Rotational constants (GHz): 0.995, 0.255, 0.229

30
O=C(O)C[C@H]1CC[C@@H](c2ccc(F)cc2)C1=O
H -0.7853 0.0326 -3.1069
H -2.6264 -0.2489 0.3828
O 1.7328 -3.5003 -2.0510
C -0.1441 1.2797 1.0955
C -0.7852 0.7932 -0.1685
H -1.1444 -1.1787 0.6022
C 0.0862 2.9580 2.8313
H 1.1006 -0.4567 1.3219
H -0.0053 -2.2917 -3.4363
H -2.6479 -0.6601 -1.9689
H -1.2257 3.1295 1.1491
C 0.4650 -1.6250 -2.7137
C 1.0220 -2.4553 -1.5928
F 1.5911 2.5742 4.5913
C -0.4924 2.5089 1.6474
C -1.6508 -0.4672 -0.0463
C 0.8109 0.4953 1.7468
H -0.1770 3.9093 3.2687
H -1.8224 -2.1217 -1.4631
C 1.0227 2.1527 3.4474
O 1.3167 0.8312 -1.4181
H 1.3172 -1.1625 -3.2152
C -1.7515 -1.0348 -1.4761
H 2.0817 -3.9574 -1.2754
H -1.4011 1.5975 -0.5910
O 0.8782 -2.2340 -0.4166
C 1.3999 0.9267 2.9274
C 0.1907 0.4262 -1.2817
H 2.1415 0.3331 3.4408
C -0.4975 -0.5539 -2.2309

## O=C1[C@H](B(O)O)CC[C@H]1B(O)O, C5H10B2O5

Harmonic vibrations (cm^-1): 36, 63, 87, 116, 140, 201, 238, 250, 363, 365, 378, 395, 502, 540, 546, 573, 577, 626, 644, 723, 732, 759, 760, 838, 898, 908, 945, 981, 1012, 1030, 1031, 1090, 1099, 1100, 1141, 1148, 1184, 1227, 1235, 1259, 1299, 1342, 1349, 1384, 1397, 1446, 1451, 1500, 1512, 1733, 2983, 2986, 3047, 3054, 3121, 3126, 3708, 3718, 3849, 3849
Zero-point energy: 108.1 kcal/mol
Entropy at 298.15 K (vibrations below 60 cm^-1 counted as 60): 441.2 J/(mol K)
Rotational constants (GHz): 1.923, 0.548, 0.436

22
O=C1[C@H](B(O)O)CC[C@H]1B(O)O
C -0.1693 -0.7207 0.1928
H 0.8819 -2.1275 1.9454
H 0.5350 1.9332 1.0314
C 1.1588 -0.0526 0.4542
H -1.7801 0.5832 0.2831
B -2.0281 -0.4568 -1.5947
H 1.8297 -0.4740 -0.3091
H -1.9348 -2.1832 -0.7574
O 2.6385 0.4524 2.4396
H 2.9793 0.1200 3.2734
O -2.4868 0.3069 -2.6221
C -0.1943 1.3958 -0.9352
H 1.8013 1.9459 -0.1835
O -0.4487 -1.8690 0.5066
C -1.1020 0.2349 -0.5104
H -0.7332 2.3355 -1.0241
H 0.2446 1.1794 -1.9112
B 1.7977 -0.4406 1.8522
O 1.5359 -1.6272 2.4526
C 0.9024 1.4258 0.1374
H -3.0506 -0.1978 -3.2130
O -2.3772 -1.7636 -1.5080